Computed isomers (isolated molecules, 298.15 K):

C13H20O3 (±0.7 kcal/mol):

isomer: relative enthalpy (kcal/mol)
- COCCC(Cc1ccccc1)(OC)OC: 17.7
- CCCC(OC)(OC)c1ccc(OC)cc1: 12.5
- CC(C)(C)COCOCOc1ccccc1: 6.7
- COC(=O)C1(CC(=O)C2CCC2)CCCC1: 0.0

C8H14O2 (±0.2 kcal/mol):

- COCC(=O)/C=C/C(C)C: 0.0
- COCC(=O)/C=C\C(C)C: 1.7

C6H8ClF (±0.18 kcal/mol):

- F[C@@H]1CCC=C[C@@H]1Cl: 1.3
- F[C@@H]1CCC=C[C@H]1Cl: 0.0